# Reaction energies, calculated (isolated molecules, 298.15 K, machine-learned potential, ±0.03 eV)

| reaction | type | ΔH (eV) | Gibbs energy of reaction (eV) |
| --- | --- | --- | --- |
| CC(=O)OC1CCN(S(C)(=O)=O)C1 + C (methane) = CC (ethane) + CS(=O)(=O)N1CCC(OC=O)C1 | exchange of groups with methane | 0.520 | 0.491 |
| CC(=O)OC1CCN(S(C)(=O)=O)C1 + O (water) = CC(=O)O (acetic acid) + CS(=O)(=O)N1CCC(O)C1 | hydrolysis of the C(=O)-O bond | 0.146 | 0.071 |
| CC(=O)OC1CCN(S(C)(=O)=O)C1 + ClCl (chlorine) = CC(=O)OC1CN(S(C)(=O)=O)CC1Cl + Cl (hydrogen chloride) | chlorination of a saturated carbon | -1.249 | -1.224 |
| CC(=O)OC1CCN(S(C)(=O)=O)C1 + ClCl (chlorine) = CC(=O)OC1CCN(S(=O)(=O)CCl)C1 + Cl (hydrogen chloride) | chlorination of a saturated carbon | -0.949 | -0.932 |
| CC(=O)OC1CCN(c2ccccc2)C1 + O[N+](=O)[O-] (nitric acid) = CC(=O)OC1CCN(c2ccc([N+](=O)[O-])cc2)C1 + O (water) | nitration of the aromatic ring with nitric acid | -1.452 | -1.386 |
| CC(=O)OC1CCN(c2ccccc2)C1 + ClCl (chlorine) = CC(=O)OC1CCN(c2cccc(Cl)c2)C1 + Cl (hydrogen chloride) | chlorination of the aromatic ring | -1.306 | -1.278 |
| CC(=O)OC1CCN(c2ccccc2)C1 + C (methane) = CC (ethane) + O=COC1CCN(c2ccccc2)C1 | exchange of groups with methane | 0.443 | 0.428 |
| CC(=O)OC1CCN(c2ccccc2)C1 + ClCl (chlorine) = CC(=O)OC1CCN(c2ccccc2)C1Cl + Cl (hydrogen chloride) | chlorination of a saturated carbon | -1.491 | -1.465 |
| CC(=O)ON1CCC(C(C)=O)C1 + [H][H] (hydrogen) = CC(=O)ON1CCC(C(C)O)C1 | hydrogenation of the C=O bond | -0.682 | -0.265 |
| CC(=O)ON1CCC(C(C)=O)C1 + ClCl (chlorine) = CC(=O)ON1CC(Cl)C(C(C)=O)C1 + Cl (hydrogen chloride) | chlorination of a saturated carbon | -1.224 | -1.182 |
| CC(=O)ON1CCC(C(C)=O)C1 + C#N (hydrogen cyanide) = CC(=O)ON1CCC(C(C)(O)C#N)C1 | addition of hydrogen cyanide to the carbonyl group | -0.510 | 0.040 |
| CC(=O)ON1CCC(C(C)=O)C1 + C (methane) = CC (ethane) + CC(=O)ON1CCC(C=O)C1 | exchange of groups with methane | 0.403 | 0.380 |
| CC(=O)ON1CCC(C(F)(F)F)C1 + ClCl (chlorine) = CC(=O)ON1CCC(Cl)(C(F)(F)F)C1 + Cl (hydrogen chloride) | chlorination of a saturated carbon | -1.120 | -1.068 |
| CC(=O)ON1CCC(C(F)(F)F)C1 + C (methane) = CC (ethane) + O=CON1CCC(C(F)(F)F)C1 | exchange of groups with methane | 0.390 | 0.368 |
| CC(=O)ON1CCC(C(F)(F)F)C1 + ClCl (chlorine) = CC(=O)ON1CCC(C(F)(F)F)C1Cl + Cl (hydrogen chloride) | chlorination of a saturated carbon | -1.303 | -1.275 |